Enthalpies of isomers of C15H11N3OS2, calculated (gas phase, 298.15 K, machine-learned potential, ±0.9 kcal/mol):

isomer	enthalpy above the lowest of these (kcal/mol)
O=C(c1cnc2ccccc2n1)[C@H]1SCCc2nscc21	0.0
C(=C\c1cccc2c1OCSC2)/c1cc2nsnc2cn1	21.0